Distorted molecules, calculated positions (Å), displacements from the relaxed shape (Å), forces (eV/Å, ±0.009) and work on the way back, half of force times distance (eV). Atoms in the order of the SMILES, hydrogens last

## CC(C)(C)Cc1cccc(C(N)=O)c1

C1: at (2.05, 0.28, -2.98); moved by (0.02, -0.03, 0.00); force (-3.04, 3.02, -0.52); work (0.08)
C2: at (0.80, 0.05, -2.02); moved by (-0.08, 0.01, -0.01); force (3.61, -0.06, 0.27); work (0.15)
C3: at (0.11, -1.20, -2.38); moved by (-0.05, 0.03, 0.06); force (2.13, -2.88, -2.83); work (0.18)
C4: at (-0.14, 1.22, -2.07); moved by (-0.05, 0.01, -0.03); force (2.33, 1.86, 2.80); work (0.09)
C5: at (1.53, -0.17, -0.66); moved by (0.04, -0.04, -0.06); force (-2.88, 3.90, 1.67); work (0.19)
C6: at (0.54, -0.45, 0.44); moved by (0.03, -0.03, -0.06); force (-0.41, 1.79, 1.21); work (0.07)
C7: at (0.23, -1.73, 0.86); moved by (0.07, 0.00, 0.03); force (-2.24, -0.64, 1.42); work (0.06)
C8: at (-0.79, -1.95, 1.88); moved by (-0.02, 0.04, 0.05); force (3.59, -2.57, -3.85); work (0.18)
C9: at (-1.32, -0.90, 2.48); moved by (0.04, 0.05, -0.05); force (-5.25, -5.07, 5.44); work (0.37)
C10: at (-1.12, 0.32, 2.23); moved by (-0.10, -0.05, 0.01); force (5.64, 7.41, -5.23); work (0.49)
C11: at (-1.56, 1.52, 2.90); moved by (0.05, -0.03, -0.02); force (-2.36, -1.68, 3.53); work (0.07)
N12: at (-2.14, 1.26, 4.20); moved by (0.00, -0.04, 0.04); force (0.14, 1.92, -2.02); work (0.08)
O13: at (-1.62, 2.61, 2.42); moved by (0.01, -0.04, 0.00); force (0.29, 1.89, -0.98); work (0.04)
C14: at (-0.09, 0.61, 1.15); moved by (0.01, -0.01, -0.05); force (-1.06, -0.36, 0.97); work (0.03)
H15: at (2.49, 1.27, -2.67); moved by (-0.07, 0.05, 0.03); force (-0.02, -0.99, -0.24); work (0.03)
H16: at (1.65, 0.46, -4.01); moved by (0.00, 0.01, -0.02); force (0.44, -0.26, 0.55); work (0.01)
H17: at (2.74, -0.48, -2.99); moved by (0.00, 0.03, -0.01); force (1.29, -1.49, 0.17); work (0.02)
H18: at (0.89, -2.14, -2.41); moved by (0.06, -0.05, 0.02); force (-1.84, 2.13, 0.24); work (0.11)
H19: at (-0.22, -1.13, -3.45); moved by (0.01, -0.01, 0.01); force (-0.06, -0.13, 0.77); work (0.00)
H20: at (-0.72, -1.48, -1.79); moved by (-0.03, -0.03, 0.00); force (-0.97, -0.20, 0.84); work (-0.02)
H21: at (-0.47, 1.33, -3.04); moved by (0.01, -0.02, 0.01); force (-1.06, 0.27, -1.95); work (0.02)
H22: at (0.37, 2.26, -1.75); moved by (-0.03, 0.12, -0.02); force (-0.83, -2.22, -0.68); work (0.11)
H23: at (-0.92, 1.06, -1.35); moved by (0.02, 0.01, 0.03); force (-0.71, 0.08, 0.01); work (0.01)
H24: at (2.26, -0.88, -0.56); moved by (0.04, 0.06, 0.09); force (1.93, -2.03, -0.80); work (0.06)
H25: at (2.00, 0.82, -0.36); moved by (-0.04, 0.04, 0.00); force (-0.26, -0.99, -0.53); work (0.01)
H26: at (0.66, -2.56, 0.35); moved by (0.03, -0.01, 0.05); force (0.21, -0.53, -0.12); work (0.00)
H27: at (-1.09, -2.97, 2.04); moved by (-0.06, 0.05, -0.03); force (0.01, 0.09, 0.38); work (0.00)
H28: at (-2.10, -1.14, 3.30); moved by (0.00, 0.02, 0.02); force (1.11, 0.29, -1.25); work (0.01)
H29: at (-1.82, 0.49, 4.72); moved by (0.02, -0.01, 0.05); force (0.37, -0.79, 0.71); work (-0.03)
H30: at (-2.45, 2.10, 4.69); moved by (-0.04, -0.01, 0.01); force (0.41, -0.73, -0.29); work (0.01)
H31: at (0.20, 1.66, 0.92); moved by (0.06, 0.01, -0.06); force (-0.52, -1.03, 0.30); work (0.03)

Sum of the work: 2.44 eV. Energy above the relaxed shape: 2.45 eV

## CO/C(CBr)=N\Cc1ccncc1

C1: at (0.25, -2.74, -2.67); moved by (0.00, 0.00, 0.00); force (-0.02, -0.02, -0.02); work (0.00)
O2: at (0.46, -1.70, -1.72); moved by (0.00, 0.00, 0.00); force (0.01, 0.00, 0.00); work (0.00)
C3: at (-0.45, -0.70, -1.62); moved by (0.00, 0.00, 0.00); force (-0.01, 0.04, 0.02); work (0.00)
C4: at (-1.48, -0.52, -2.69); moved by (0.00, 0.00, 0.00); force (-0.01, -0.01, 0.00); work (0.00)
Br5: at (-0.68, 0.22, -4.30); moved by (0.00, 0.00, 0.00); force (0.00, 0.00, 0.01); work (0.00)
N6: at (-0.43, 0.11, -0.65); moved by (0.00, 0.00, 0.00); force (0.04, -0.04, 0.00); work (0.00)
C7: at (0.59, -0.10, 0.36); moved by (0.00, 0.00, 0.00); force (-0.33, 0.21, -0.17); work (0.00)
C8: at (0.42, 0.83, 1.53); moved by (0.00, 0.00, 0.00); force (3.81, -3.14, 1.15); work (0.00)
C9: at (1.26, 0.69, 2.64); moved by (0.00, 0.00, 0.00); force (0.78, -0.68, 0.16); work (0.00)
C10: at (1.11, 1.55, 3.72); moved by (0.00, 0.00, 0.00); force (-0.01, 0.10, 0.15); work (0.00)
N11: at (0.19, 2.52, 3.78); moved by (0.00, 0.00, 0.00); force (0.31, 0.41, 1.11); work (0.00)
C12: at (-0.60, 2.64, 2.71); moved by (0.00, 0.00, 0.00); force (0.76, 2.06, 4.36); work (0.00)
C13: at (-0.40, 1.80, 1.75); moved by (0.13, -0.03, 0.17); force (-7.62, 1.67, -9.38); work (1.32)
H14: at (1.11, -3.40, -2.57); moved by (0.00, 0.00, 0.00); force (0.00, 0.00, 0.00); work (0.00)
H15: at (0.21, -2.35, -3.69); moved by (0.00, 0.00, 0.00); force (0.00, 0.00, 0.02); work (0.00)
H16: at (-0.65, -3.30, -2.44); moved by (0.00, 0.00, 0.00); force (0.01, 0.00, 0.00); work (0.00)
H17: at (-2.21, 0.20, -2.35); moved by (0.00, 0.00, 0.00); force (0.00, 0.01, 0.00); work (0.00)
H18: at (-1.96, -1.45, -2.99); moved by (0.00, 0.00, 0.00); force (0.00, 0.01, 0.00); work (0.00)
H19: at (1.58, 0.07, -0.09); moved by (0.00, 0.00, 0.00); force (-0.01, 0.04, 0.05); work (0.00)
H20: at (0.59, -1.13, 0.71); moved by (0.00, 0.00, 0.00); force (-0.01, 0.05, 0.05); work (0.00)
H21: at (2.03, -0.08, 2.66); moved by (0.00, 0.00, 0.00); force (0.09, -0.02, 0.11); work (0.00)
H22: at (1.76, 1.45, 4.58); moved by (0.00, 0.00, 0.00); force (-0.02, -0.01, -0.04); work (0.00)
H23: at (-1.34, 3.43, 2.77); moved by (0.00, 0.00, 0.00); force (0.00, -0.21, -0.32); work (0.00)
H24: at (-1.21, 1.98, 0.75); moved by (0.00, 0.00, 0.00); force (2.22, -0.48, 2.73); work (0.00)

Sum of the work: 1.32 eV. Energy above the relaxed shape: 1.44 eV